Computed bond lengths and angles (isolated molecules, atoms numbered as in the SMILES, hydrogens last)

COC(=O)c1ccc(CC#N)cc1

bond,length (Å)
C1-O2,1.432
O2-C3,1.341
C3=O4,1.206
C3-C5,1.487
C5:C6,1.391
C6:C7,1.391
C7:C8,1.390
C8-C9,1.514
C9-C10,1.461
C10#N11,1.156
C8:C12,1.396
C12:C13,1.384
C13:C5,1.395

angle,value (degrees)
C1-O2-C3,114.3
O2-C3-O4,123.4
O2-C3-C5,112.4
O4-C3-C5,124.2
C3-C5-C6,122.3
C3-C5-C13,117.9
C6-C5-C13,119.8
C5-C6-C7,120.1
C6-C7-C8,120.3
C7-C8-C9,122.4
C7-C8-C12,119.5
C9-C8-C12,118.1
C8-C9-C10,113.7
C9-C10-N11,179.1

COC(=O)c1ccc(CN)cc1

bond,length (Å)
C1-O2,1.430
O2-C3,1.343
C3=O4,1.207
C3-C5,1.485
C5:C6,1.395
C6:C7,1.388
C7:C8,1.395
C8-C9,1.507
C9-N10,1.461
C8:C11,1.394
C11:C12,1.388
C12:C5,1.393

angle,value (degrees)
C1-O2-C3,114.2
O2-C3-O4,123.0
O2-C3-C5,112.6
O4-C3-C5,124.4
C3-C5-C6,122.4
C3-C5-C12,117.9
C6-C5-C12,119.8
C5-C6-C7,120.0
C6-C7-C8,120.5
C7-C8-C9,120.7
C7-C8-C11,119.0
C9-C8-C11,120.2
C8-C9-N10,111.3
C8-C11-C12,120.7

COC(=O)c1ccc(Cc2ccccc2)cc1

bond,length (Å)
C1-O2,1.431
O2-C3,1.343
C3=O4,1.207
C3-C5,1.484
C5:C6,1.392
C6:C7,1.389
C7:C8,1.393
C8-C9,1.508
C9-C10,1.509
C10:C11,1.392
C11:C12,1.393
C12:C13,1.389
C13:C14,1.392
C14:C15,1.388
C8:C16,1.397
C16:C17,1.386
C17:C5,1.396
C15:C10,1.396

angle,value (degrees)
C1-O2-C3,114.1
O2-C3-O4,123.1
O2-C3-C5,112.6
O4-C3-C5,124.3
C3-C5-C6,117.9
C3-C5-C17,122.3
C6-C5-C17,119.7
C5-C6-C7,120.0
C6-C7-C8,120.8
C7-C8-C9,120.9
C7-C8-C16,118.8
C9-C8-C16,120.3
C8-C9-C10,113.3
C9-C10-C11,121.0

COC(=O)c1ccc(F)cc1

bond,length (Å)
C1-O2,1.432
O2-C3,1.342
C3=O4,1.207
C3-C5,1.484
C5:C6,1.394
C6:C7,1.388
C7:C8,1.384
C8-F9,1.340
C8:C10,1.385
C10:C11,1.387
C11:C5,1.394

angle,value (degrees)
C1-O2-C3,114.2
O2-C3-O4,123.3
O2-C3-C5,112.5
O4-C3-C5,124.3
C3-C5-C6,122.1
C3-C5-C11,117.8
C6-C5-C11,120.0
C5-C6-C7,120.2
C6-C7-C8,118.4
C7-C8-F9,118.6
C7-C8-C10,122.7
F9-C8-C10,118.7
C8-C10-C11,118.3
C10-C11-C5,120.4